# Calculated conformers (isolated molecules, atoms numbered as in the SMILES, hydrogens last, from a machine-learned potential, ±0.4 kJ/mol)

## C#CCOC(=O)c1cccc(Br)c1

conformer,shape,energy above the lowest (kJ/mol)
1,C2-C3-O4-C5 -180°; C3-O4-C5-O6 0°; O4-C5-C7-C8 180°,0.00
2,C2-C3-O4-C5 -179°; C3-O4-C5-O6 0°; O4-C5-C7-C8 -1°,0.25
3,C2-C3-O4-C5 -81°; C3-O4-C5-O6 -3°; O4-C5-C7-C8 179°,1.07
4,C2-C3-O4-C5 -81°; C3-O4-C5-O6 -2°; O4-C5-C7-C8 -2°,1.52

## C#CCC[C@H](CC=O)C(N)=O

conformer,shape,energy above the lowest (kJ/mol)
1,C2-C3-C4-C5 61°; C3-C4-C5-C6 -176°; C4-C5-C6-C7 161°; C5-C6-C7-O8 -2°; C4-C5-C9-N10 -146°; hydrogen bond N10-H···O8 2.21 Å,0.00
2,C2-C3-C4-C5 176°; C3-C4-C5-C6 -177°; C4-C5-C6-C7 162°; C5-C6-C7-O8 -3°; C4-C5-C9-N10 -144°; hydrogen bond N10-H···O8 2.21 Å,3.52
3,C2-C3-C4-C5 64°; C3-C4-C5-C6 -88°; C4-C5-C6-C7 158°; C5-C6-C7-O8 0°; C4-C5-C9-N10 -153°; hydrogen bond N10-H···O8 2.12 Å,9.43
4,C2-C3-C4-C5 180°; C3-C4-C5-C6 61°; C4-C5-C6-C7 169°; C5-C6-C7-O8 -2°; C4-C5-C9-N10 -92°,9.53
5,C2-C3-C4-C5 178°; C3-C4-C5-C6 -172°; C4-C5-C6-C7 -56°; C5-C6-C7-O8 -6°; C4-C5-C9-N10 52°; hydrogen bond N10-H···O8 2.03 Å,13.33

## CCO[C@]1(S[C@@]2(C(C)(C)C)CCCCO2)OCCS1

conformer,shape,energy above the lowest (kJ/mol)
1,C1-C2-O3-C4 169°; C2-O3-C4-S5 178°; O3-C4-S5-C6 -67°; C4-S5-C6-C7 -146°; S5-C6-C7-C8 -50°; S5 on C6 axial; C7 on C6 equatorial,0.00
2,C1-C2-O3-C4 -172°; C2-O3-C4-S5 -52°; O3-C4-S5-C6 -98°; C4-S5-C6-C7 79°; S5-C6-C7-C8 60°; S5 on C6 axial; C7 on C6 equatorial,14.95
3,C1-C2-O3-C4 96°; C2-O3-C4-S5 72°; O3-C4-S5-C6 -150°; C4-S5-C6-C7 92°; S5-C6-C7-C8 -65°; S5 on C6 axial; C7 on C6 equatorial,23.84
4,C1-C2-O3-C4 177°; C2-O3-C4-S5 173°; O3-C4-S5-C6 -47°; C4-S5-C6-C7 -65°; S5-C6-C7-C8 82°,24.68

## CC(C)C/C=C/CC(C)C

conformer,shape,energy above the lowest (kJ/mol)
1,C1-C2-C4-C5 -175°; C2-C4-C5-C6 -122°; C5-C6-C7-C8 -122°; C6-C7-C8-C9 63°,0.00
2,C1-C2-C4-C5 -61°; C2-C4-C5-C6 -112°; C5-C6-C7-C8 -118°; C6-C7-C8-C9 -173°,2.08
3,C1-C2-C4-C5 -62°; C2-C4-C5-C6 -112°; C5-C6-C7-C8 120°; C6-C7-C8-C9 -63°,2.63
4,C1-C2-C4-C5 63°; C2-C4-C5-C6 -117°; C5-C6-C7-C8 -121°; C6-C7-C8-C9 -173°,2.82
5,C1-C2-C4-C5 -174°; C2-C4-C5-C6 -119°; C5-C6-C7-C8 114°; C6-C7-C8-C9 62°,3.77

## CC(C)C/C=C\CC(C)C

conformer,shape,energy above the lowest (kJ/mol)
1,C1-C2-C4-C5 -172°; C2-C4-C5-C6 -110°; C5-C6-C7-C8 -110°; C6-C7-C8-C9 65°,0.00
2,C1-C2-C4-C5 -60°; C2-C4-C5-C6 -100°; C5-C6-C7-C8 123°; C6-C7-C8-C9 173°,1.78
3,C1-C2-C4-C5 -172°; C2-C4-C5-C6 -111°; C5-C6-C7-C8 -96°; C6-C7-C8-C9 176°,2.13
4,C1-C2-C4-C5 -62°; C2-C4-C5-C6 135°; C5-C6-C7-C8 -115°; C6-C7-C8-C9 64°,3.63
5,C1-C2-C4-C5 -173°; C2-C4-C5-C6 111°; C5-C6-C7-C8 -84°; C6-C7-C8-C9 -59°,4.26

## CC[C@H]1CO[C@H](CN)C1

conformer,shape,energy above the lowest (kJ/mol)
1,C1-C2-C3-C4 64°; O5-C6-C7-N8 -63°; C6-C7-N8-H21 -179°,0.00
2,C1-C2-C3-C4 179°; O5-C6-C7-N8 54°; C6-C7-N8-H21 64°,2.32
3,C1-C2-C3-C4 64°; O5-C6-C7-N8 54°; C6-C7-N8-H21 63°,2.56
4,C1-C2-C3-C4 63°; O5-C6-C7-N8 -60°; C6-C7-N8-H21 53°,3.10
5,C1-C2-C3-C4 177°; O5-C6-C7-N8 59°; C6-C7-N8-H21 64°,4.46